Calculated conformers of C=C[C@H](Cl)C[C@H](C=C)c1ccccc1 (gas phase, atoms numbered as in the SMILES, hydrogens last, from a machine-learned potential, ±0.1 kcal/mol)

conformer	shape	relative energy (kcal/mol)
1	C1-C2-C3-Cl4 -120°; C2-C3-C5-C6 -178°; C3-C5-C6-C7 -179°; C5-C6-C7-C8 -2°; C5-C6-C9-C10 72°	0.00
2	C1-C2-C3-Cl4 -119°; C2-C3-C5-C6 -177°; C3-C5-C6-C7 -176°; C5-C6-C7-C8 -131°; C5-C6-C9-C10 -120°	0.29
3	C1-C2-C3-Cl4 3°; C2-C3-C5-C6 -172°; C3-C5-C6-C7 -178°; C5-C6-C7-C8 -2°; C5-C6-C9-C10 71°	0.72
4	C1-C2-C3-Cl4 -117°; C2-C3-C5-C6 -67°; C3-C5-C6-C7 -65°; C5-C6-C7-C8 117°; C5-C6-C9-C10 -127°	1.07
5	C1-C2-C3-Cl4 124°; C2-C3-C5-C6 -178°; C3-C5-C6-C7 180°; C5-C6-C7-C8 113°; C5-C6-C9-C10 62°	1.18